Computed bond dissociation enthalpies of CS(=O)(=O)C1OC1C1CC1 (gas phase, 298.15 K, from a machine-learned potential, ±2 kJ/mol)

bond,radicals formed,bond dissociation enthalpy (kJ/mol)
C-S,[CH3] + O=[S](=O)C1OC1C1CC1,304.6
C-S,C[S](=O)=O + [CH]1OC1C1CC1,313.0
C-H,CS(=O)(=O)[C]1OC1C1CC1 + [H],432.4
C-H,CS(=O)(=O)C1O[C]1C1CC1 + [H],435.9
C-H,[CH2]S(=O)(=O)C1OC1C1CC1 + [H],437.7
C-H,CS(=O)(=O)C1OC1[C]1CC1 + [H],446.2
C-C,CS(=O)(=O)C1[CH]O1 + [CH]1CC1,451.0
C-H,CS(=O)(=O)C1OC1C1[CH]C1 + [H],458.6